Enthalpies of isomers of C6H11BrN2O, calculated (gas phase, 298.15 K, machine-learned potential, ±0.02 eV)

isomer: ΔH relative to the lowest isomer listed (eV)
- NC(=O)[C@H]1CCC[C@H](Br)N1: 0.000
- O=C(NCBr)NCC1CC1: 1.124
- NC(=O)C1CCN(Br)CC1: 1.126
- CC(=O)N1CCN(Br)CC1: 1.591
- CN(C)N1C[C@H](Br)CC1=O: 1.733